A molecule relaxed and distorted, calculated positions (bohr). Atoms in the order of the SMILES, hydrogens last

CC[C@@H](Cc1ccc([N+](=O)[O-])cc1)OC(C)=O

0.0212 hartree higher:
Positions:
C1 2.776 -4.919 2.481
C2 0.597 -3.723 1.040
C3 -0.115 -1.139 2.038
C4 -2.270 0.341 0.620
C5 -1.189 1.104 -1.992
C6 -1.729 -0.128 -4.258
C7 -0.756 0.743 -6.534
C8 0.771 2.867 -6.505
N9 1.815 3.797 -8.900
O10 1.272 2.643 -10.825
O11 3.167 5.670 -8.824
C12 1.349 4.144 -4.288
C13 0.357 3.245 -2.036
O14 -1.009 -1.496 4.588
C15 -0.872 0.541 6.105
C16 -1.893 -0.042 8.682
O17 -0.051 2.559 5.438
H18 2.280 -5.202 4.457
H19 4.448 -3.719 2.405
H20 3.271 -6.747 1.679
H21 1.096 -3.504 -0.950
H22 -1.073 -4.936 1.115
H23 1.541 0.087 2.117
H24 -2.908 1.740 1.581
H25 -3.727 -1.184 0.189
H26 -2.927 -1.785 -4.244
H27 -1.159 -0.188 -8.302
H28 2.541 5.795 -4.358
H29 0.775 4.214 -0.283
H30 -1.559 1.555 9.923
H31 -3.911 -0.409 8.543
H32 -0.999 -1.734 9.431

Relaxed:
Positions:
C1 2.776 -4.919 2.481
C2 0.597 -3.723 1.040
C3 -0.115 -1.139 2.038
C4 -2.184 0.151 0.490
C5 -1.189 1.104 -1.992
C6 -1.729 -0.128 -4.258
C7 -0.756 0.743 -6.534
C8 0.771 2.867 -6.505
N9 1.815 3.797 -8.900
O10 1.272 2.643 -10.825
O11 3.167 5.670 -8.824
C12 1.349 4.144 -4.288
C13 0.357 3.245 -2.036
O14 -1.009 -1.496 4.588
C15 -0.872 0.541 6.105
C16 -1.893 -0.042 8.682
O17 -0.051 2.559 5.438
H18 2.280 -5.202 4.457
H19 4.448 -3.719 2.405
H20 3.271 -6.747 1.679
H21 1.096 -3.504 -0.950
H22 -1.073 -4.936 1.115
H23 1.541 0.087 2.117
H24 -2.908 1.740 1.581
H25 -3.727 -1.184 0.189
H26 -2.927 -1.785 -4.244
H27 -1.159 -0.188 -8.302
H28 2.541 5.795 -4.358
H29 0.775 4.214 -0.283
H30 -1.559 1.555 9.923
H31 -3.911 -0.409 8.543
H32 -0.999 -1.734 9.431